Bonds broken and formed, calculated (isolated molecules, 298.15 K, bond dissociation enthalpies in kJ/mol, ±2 kJ/mol)

CS(=O)(=O)N1CCC([N+](=O)[O-])C1 + O -> CS(=O)(=O)O + O=[N+]([O-])C1CCNC1; broken S-N in CS(=O)(=O)N1CCC([N+](=O)[O-])C1 282.9, O-H in O 496.4; formed S-O in CS(=O)(=O)O 378.3, N-H in O=[N+]([O-])C1CCNC1 387.6; ΔH 779.3 - 765.9 = 13.4 kJ/mol

CS(=O)(=O)N1CCC(c2ccccc2)C1 + F -> CS(=O)(=O)N1CCC(F)C1 + c1ccccc1; broken C-C in CS(=O)(=O)N1CCC(c2ccccc2)C1 421.9, F-H in F 570.3; formed C-F in CS(=O)(=O)N1CCC(F)C1 476.0, C-H in c1ccccc1 471.0; ΔH 992.2 - 947.0 = 45.2 kJ/mol